## Computed effects of one substituent (gas phase, 298.15 K, ±2 kJ/mol)

### Bond dissociation enthalpy

substituent	molecule	product	bond dissociation enthalpy (kJ/mol)
tert-butyl	CSc1cccc(C(=O)CC(C)(C)C)c1	CSc1c[c]ccc1 + CC(C)(C)C[C]=O	405
methoxy	COCC(=O)c1cccc(SC)c1	COC[C]=O + CSc1c[c]ccc1	407
bromo	CSc1cccc(C(=O)CBr)c1	CSc1c[c]ccc1 + O=[C]CBr	408
fluoro	CSc1cccc(C(=O)CF)c1	CSc1c[c]ccc1 + O=[C]CF	409
benzyl	CSc1cccc(C(=O)CCc2ccccc2)c1	CSc1c[c]ccc1 + O=[C]CCc1ccccc1	410
cyclopropyl	CSc1cccc(C(=O)CC2CC2)c1	CSc1c[c]ccc1 + O=[C]CC1CC1	410
isopropyl	CSc1cccc(C(=O)CC(C)C)c1	CSc1c[c]ccc1 + CC(C)C[C]=O	410
vinyl	C=CCC(=O)c1cccc(SC)c1	C=CC[C]=O + CSc1c[c]ccc1	410
mercapto	CSc1cccc(C(=O)CS)c1	CSc1c[c]ccc1 + O=[C]CS	410
ethyl	CCCC(=O)c1cccc(SC)c1	CCC[C]=O + CSc1c[c]ccc1	411
trifluoromethyl	CSc1cccc(C(=O)CC(F)(F)F)c1	CSc1c[c]ccc1 + O=[C]CC(F)(F)F	412
methylthio	CSCC(=O)c1cccc(SC)c1	CSC[C]=O + CSc1c[c]ccc1	413
hydroxymethyl	CSc1cccc(C(=O)CCO)c1	CSc1c[c]ccc1 + O=[C]CCO	416
nitro	CSc1cccc(C(=O)C[N+](=O)[O-])c1	CSc1c[c]ccc1 + O=[C]C[N+](=O)[O-]	417
carboxy	CSc1cccc(C(=O)CC(=O)O)c1	CSc1c[c]ccc1 + O=[C]CC(=O)O	417
acetyl	CSc1cccc(C(=O)CC(C)=O)c1	CSc1c[c]ccc1 + CC(=O)C[C]=O	417
carbamoyl	CSc1cccc(C(=O)CC(N)=O)c1	CSc1c[c]ccc1 + NC(=O)C[C]=O	419
hydroxy	CSc1cccc(C(=O)CO)c1	CSc1c[c]ccc1 + O=[C]CO	423
acetamido	CSc1cccc(C(=O)CNC(C)=O)c1	CSc1c[c]ccc1 + CC(=O)NC[C]=O	423
methylsulfonyl	CSc1cccc(C(=O)CS(C)(=O)=O)c1	CSc1c[c]ccc1 + CS(=O)(=O)C[C]=O	425

### Deprotonation enthalpy

substituent	molecule	product	deprotonation enthalpy (kJ/mol)
nitro	COCC(C)C[N+](=O)[O-]	COCC(C)[CH-][N+](=O)[O-]	1479
formyl	COCC(C)CC=O	COCC(C)[CH-]C=O	1510
acetyl	COCC(C)CC(C)=O	COCC(C)[CH-]C(C)=O	1520
methylsulfonyl	COCC(C)CS(C)(=O)=O	COCC(C)[CH-]S(C)(=O)=O	1529
carboxy	COCC(C)CC(=O)O	COCC(C)[CH-]C(=O)O	1529
methoxycarbonyl	COCC(C)CC(=O)OC	COCC(C)[CH-]C(=O)OC	1540
carbamoyl	COCC(C)CC(N)=O	COCC(C)[CH-]C(N)=O	1556
cyano	COCC(C)CC#N	COCC(C)[CH-]C#N	1559

### Proton affinity

substituent	molecule	product	proton affinity (kJ/mol)
cyano	N#CNCC(=O)O	N#C[NH2+]CC(=O)O	751
trifluoromethyl	O=C(O)CNC(F)(F)F	O=C(O)C[NH2+]C(F)(F)F	809
propynyl	CC#CNCC(=O)O	CC#C[NH2+]CC(=O)O	860
fluoromethyl	O=C(O)CNCF	O=C(O)C[NH2+]CF	864
4-pyridyl	O=C(O)CNc1ccncc1	O=C(O)C[NH2+]c1ccncc1	865
2-furyl	O=C(O)CNc1ccco1	O=C(O)C[NH2+]c1ccco1	879
vinyl	C=CNCC(=O)O	C=C[NH2+]CC(=O)O	880
methoxy	CONCC(=O)O	CO[NH2+]CC(=O)O	882
phenoxy	O=C(O)CNOc1ccccc1	O=C(O)C[NH2+]Oc1ccccc1	883
2-thienyl	O=C(O)CNc1cccs1	O=C(O)C[NH2+]c1cccs1	889
4-chlorophenyl	O=C(O)CNc1ccc(Cl)cc1	O=C(O)C[NH2+]c1ccc(Cl)cc1	891
acetamido	CC(=O)NNCC(=O)O	CC(=O)N[NH2+]CC(=O)O	892
4-fluorophenyl	O=C(O)CNc1ccc(F)cc1	O=C(O)C[NH2+]c1ccc(F)cc1	896
hydroxymethyl	O=C(O)CNCO	O=C(O)C[NH2+]CO	899
phenyl	O=C(O)CNc1ccccc1	O=C(O)C[NH2+]c1ccccc1	905
4-methylphenyl	Cc1ccc(NCC(=O)O)cc1	Cc1ccc([NH2+]CC(=O)O)cc1	915
methyl	CNCC(=O)O	C[NH2+]CC(=O)O	920
4-methoxyphenyl	COc1ccc(NCC(=O)O)cc1	COc1ccc([NH2+]CC(=O)O)cc1	923
cyclobutyl	O=C(O)CNC1CCC1	O=C(O)C[NH2+]C1CCC1	937
trimethylsilyl	C[Si](C)(C)NCC(=O)O	C[Si](C)(C)[NH2+]CC(=O)O	943